**Calculated geometry (isolated molecules, Å, at the energy minimum)**

CCc1cccc(C(=O)NCCO)c1, C11H15NO2

Rotational constants (GHz): 1.365, 0.329, 0.282

29
C11H15NO2
H -2.4786 -1.1101 -0.2436
H 1.9339 -1.8965 2.5081
H 1.8196 -3.6349 0.7564
C -1.9046 -0.2144 -0.4393
O 2.3093 -2.7862 2.5873
H 0.8274 3.7145 -0.2597
H -3.3612 0.5813 -1.7962
C 1.2668 3.2381 -2.3143
N -0.4213 -2.2603 0.9924
C 1.5108 -3.6425 1.8086
C -1.7098 1.9242 -1.5300
C -0.6897 0.0120 0.2066
C -0.0798 -0.9648 1.1584
H -0.9583 -2.5069 0.1827
C 0.2839 3.4240 -1.1594
O 0.7004 -0.5990 2.0332
H -0.4056 4.2363 -1.3932
C -0.4970 2.1691 -0.8847
H 0.9262 1.3648 0.5190
H -2.1120 2.6688 -2.2053
C -0.0025 1.2037 -0.0125
H 1.9784 2.4445 -2.0892
H 0.7394 2.9639 -3.2275
H 1.8244 4.1543 -2.5033
H -0.2246 -3.0493 2.9122
H 1.6668 -4.6513 2.1930
H -0.5529 -4.2076 1.6204
C -2.4124 0.7464 -1.3056
C 0.0227 -3.3221 1.8856

Fc1cccc(OCS)c1, C7H7FOS

Rotational constants (GHz): 1.960, 0.716, 0.560

17
C7H7FOS
C -0.3745 -0.1696 -0.2669
C -1.7289 1.5581 0.7133
H 0.9089 -3.7829 0.1136
H -2.5091 -0.1831 -0.2884
C -0.5887 2.2516 1.1150
H -0.6406 3.1873 1.6491
C 0.7809 0.4957 0.1288
C 0.6345 1.6954 0.8091
H -2.7045 1.9638 0.9379
H 1.7755 0.1204 -0.0485
H 1.5269 -1.1804 -1.7387
C -1.6312 0.3590 0.0290
F 1.7537 2.3348 1.1869
H 0.6065 -2.6540 -2.0852
S 1.7313 -2.7327 0.0313
C 0.8441 -1.9213 -1.3229
O -0.3850 -1.3421 -0.9636